Conformers (computed, gas phase, atoms numbered as in the SMILES, hydrogens last, machine-learned potential, ±0.1 kcal/mol)

CP(C)/C=C/C=C\CO

| conformer | shape | relative energy (kcal/mol) |
| --- | --- | --- |
| 1 | C1-P2-C4-C5 128°; C4-C5-C6-C7 178°; C6-C7-C8-O9 123°; C7-C8-O9-H22 -57° | 0.00 |
| 2 | C1-P2-C4-C5 123°; C4-C5-C6-C7 179°; C6-C7-C8-O9 56°; C7-C8-O9-H22 46° | 0.91 |
| 3 | C1-P2-C4-C5 -129°; C4-C5-C6-C7 -178°; C6-C7-C8-O9 -147°; C7-C8-O9-H22 -176° | 1.01 |
| 4 | C1-P2-C4-C5 132°; C4-C5-C6-C7 179°; C6-C7-C8-O9 86°; C7-C8-O9-H22 49° | 1.47 |

CP(C)/C=C/C=C/Cc1ccccc1

| conformer | shape | relative energy (kcal/mol) |
| --- | --- | --- |
| 1 | C1-P2-C4-C5 129°; C4-C5-C6-C7 179°; C6-C7-C8-C9 0°; C7-C8-C9-C10 88° | 0.00 |
| 2 | C1-P2-C4-C5 132°; C4-C5-C6-C7 -180°; C6-C7-C8-C9 120°; C7-C8-C9-C10 126° | 0.20 |
| 3 | C1-P2-C4-C5 130°; C4-C5-C6-C7 180°; C6-C7-C8-C9 119°; C7-C8-C9-C10 -61° | 0.20 |

CP(C)/C=C/C=C\Cc1ccccc1

| conformer | shape | relative energy (kcal/mol) |
| --- | --- | --- |
| 1 | C1-P2-C4-C5 -132°; C4-C5-C6-C7 -180°; C6-C7-C8-C9 112°; C7-C8-C9-C10 122° | 0.00 |
| 2 | C1-P2-C4-C5 -129°; C4-C5-C6-C7 -179°; C6-C7-C8-C9 110°; C7-C8-C9-C10 -55° | 0.00 |
| 3 | C1-P2-C4-C5 -126°; C4-C5-C6-C7 -178°; C6-C7-C8-C9 111°; C7-C8-C9-C10 126° | 0.04 |
| 4 | C1-P2-C4-C5 -132°; C4-C5-C6-C7 180°; C6-C7-C8-C9 123°; C7-C8-C9-C10 111° | 0.12 |
| 5 | C1-P2-C4-C5 123°; C4-C5-C6-C7 -178°; C6-C7-C8-C9 106°; C7-C8-C9-C10 125° | 0.18 |

CP(C)/C=C\C=C/Cc1ccccc1

| conformer | shape | relative energy (kcal/mol) |
| --- | --- | --- |
| 1 | C1-P2-C4-C5 127°; C4-C5-C6-C7 -179°; C6-C7-C8-C9 110°; C7-C8-C9-C10 126° | 0.00 |
| 2 | C1-P2-C4-C5 -135°; C4-C5-C6-C7 -178°; C6-C7-C8-C9 108°; C7-C8-C9-C10 127° | 0.01 |
| 3 | C1-P2-C4-C5 93°; C4-C5-C6-C7 -171°; C6-C7-C8-C9 106°; C7-C8-C9-C10 124° | 0.38 |

CP(C)/C=C\C=C\Cc1ccccc1

| conformer | shape | relative energy (kcal/mol) |
| --- | --- | --- |
| 1 | C1-P2-C4-C5 130°; C4-C5-C6-C7 180°; C6-C7-C8-C9 119°; C7-C8-C9-C10 119° | 0.00 |
| 2 | C1-P2-C4-C5 125°; C4-C5-C6-C7 -178°; C6-C7-C8-C9 0°; C7-C8-C9-C10 -82° | 0.13 |
| 3 | C1-P2-C4-C5 123°; C4-C5-C6-C7 -177°; C6-C7-C8-C9 124°; C7-C8-C9-C10 -72° | 0.13 |
| 4 | C1-P2-C4-C5 77°; C4-C5-C6-C7 -177°; C6-C7-C8-C9 -5°; C7-C8-C9-C10 91° | 0.39 |

CP(C)/C=C/C=C\O

| conformer | shape | relative energy (kcal/mol) |
| --- | --- | --- |
| 1 | C1-P2-C4-C5 -129°; C4-C5-C6-C7 179°; C6-C7-O8-H19 0° | 0.00 |
| 2 | C1-P2-C4-C5 -131°; C4-C5-C6-C7 -180°; C6-C7-O8-H19 -180° | 0.71 |
| 3 | C1-P2-C4-C5 -130°; C4-C5-C6-C7 36°; C6-C7-O8-H19 5° | 1.19 |
| 4 | C1-P2-C4-C5 51°; C4-C5-C6-C7 -180°; C6-C7-O8-H19 0° | 3.28 |
| 5 | C1-P2-C4-C5 50°; C4-C5-C6-C7 180°; C6-C7-O8-H19 180° | 3.35 |